Calculated tautomeric equilibria (gas phase, 298.15 K, ±1.2 to 3 kJ/mol)

tautomer A: tautomer B; ΔH (A to B) (kJ/mol); ΔG (A to B) (kJ/mol)
- CC(=O)C=NN: CC(O)=CN=N; 35; 41
- CC(=O)C=NN: C=C(O)C=NN; 38; 43
- CC(=O)C=NN: C=C(O)CN=N; 85; 90
- CC(=O)C=NN: CC(=O)CN=N; 43; 43
- NC(=O)CC(CC[N+](=O)[O-])C(=O)O: N=C(O)CC(CC[N+](=O)[O-])=C(O)O; 143; 143
- NC(=O)CC(CC[N+](=O)[O-])C(=O)O: NC(O)=CC(CC=[N+]([O-])O)C(=O)O; 138; 139
- NC(=O)CC(CC[N+](=O)[O-])C(=O)O: NC(O)=CC(CC[N+](=O)[O-])=C(O)O; 176; 177
- NC(=O)CC(CC[N+](=O)[O-])C(=O)O: NC(=O)CC(CC[N+](=O)[O-])=C(O)O; 78; 77
- O=C(O)c1ccc(C2CC2)cc1CO: OCc1cc(=C2CC2)ccc1=C(O)O; 196; 195
- O=C(O)c1ccc(C2CC2)cc1CO: O=C(O)C1C=CC(=C2CC2)C=C1CO; 164; 158